Heats of reaction, calculated (isolated molecules, 298.15 K, ±0.7 kcal/mol):

reaction: type, heat of reaction (kcal/mol), ΔG (kcal/mol)
- CC#N + CCCCCC ⇌ CCCCCCC#N + C: reverse of the exchange of groups with methane, -2.6, -1.8
- OC=CCO + O ⇌ OCC(O)CO: reverse of the loss of water, -8.0, 3.5
- O=[N+]([O-])c1ccc(-c2ccccc2)nn1 + O ⇌ c1ccc(-c2cccnn2)cc1 + O[N+](=O)[O-]: reverse of the nitration of the aromatic ring with nitric acid, 26.0, 24.6
- C=CCCCOC(C)=O ⇌ C=CC=CCOC(C)=O + [H][H]: reverse of the hydrogenation of the C=C bond, 25.5, 16.9
- C=Cc1ccc(NO)c(Cl)c1NO + Cl ⇌ C=Cc1ccc(NO)cc1NO + ClCl: reverse of the chlorination of the aromatic ring, 27.6, 27.3
- COCC1(OC)CCC2NCCC2(Cl)C1 + Cl ⇌ COCC1(OC)CCC2NCCC2C1 + ClCl: reverse of the chlorination of a saturated carbon, 33.6, 32.7
- C#CC(Br)C(Br)c1cccc(CF)c1 ⇌ C#CC=Cc1cccc(CF)c1 + BrBr: reverse of the addition of bromine to the C=C bond, 19.3, 7.1
- CC(=O)CN + O=C(O)OCS ⇌ CC(=O)CNC(=O)OCS + O: reverse of the hydrolysis of the C(=O)-N bond, -9.5, -7.9